Molecules in contact (calculated, gas phase, best geometry found, against the relaxed molecules far apart, from a machine-learned potential, ±0.4 kJ/mol)

pair                        binding energy (kJ/mol)  closest contact
C/C([SiH3])=N/O with C1CO1  38                       H···O 1.79 Å
CS(C)=O with ClCl           24                       O···Cl 2.58 Å
CC with OC=O                9                        H···H 2.10 Å
C1CO1 with c1ccc2ccccc2c1   17                       H···C 2.82 Å
CS/C=C/CS with CC=O         26                       H···O 2.19 Å
C#CCC(=N)N with O           45                       N···H 1.89 Å
C=C[C@@H](C)N with CCO      35                       N···H 1.93 Å
CN(C)/C=N/N with COC=O      26                       N···H 2.56 Å